Computed bond strengths (isolated molecules, 298.15 K, ±0.02 eV)

N#CN1CCC(C(N)=O)C1

bond: radicals formed; bond dissociation enthalpy (eV)
C-C: N#CN1C[CH]CC1 + N[C]=O; 3.663
C-H: N#CN1CC[C](C(N)=O)C1 + [H] (hydrogen atom); 3.979
C-H: N#CN1[CH]C(C(N)=O)CC1 + [H] (hydrogen atom); 3.986
C-H: N#CN1[CH]CC(C(N)=O)C1 + [H] (hydrogen atom); 4.038
C-H: N#CN1C[CH]C(C(N)=O)C1 + [H] (hydrogen atom); 4.293
C-N: N#CN1CCC([C]=O)C1 + [NH2] (amino radical); 4.326
C-N: [C]#N + NC(=O)C1CC[N]C1; 4.654
N-H: N#CN1CCC(C([NH])=O)C1 + [H] (hydrogen atom); 4.902

N#CN1CCC(C2CC2)C1

C-H: N#CN1[CH]CC(C2CC2)C1 + [H] (hydrogen atom); 4.033
C-H: N#CN1[CH]C(C2CC2)CC1 + [H] (hydrogen atom); 4.054
C-H: N#CN1CC[C](C2CC2)C1 + [H] (hydrogen atom); 4.123
C-C: N#CN1C[CH]CC1 + [CH]1CC1; 4.217
C-H: N#CN1C[CH]C(C2CC2)C1 + [H] (hydrogen atom); 4.324
C-H: N#CN1CCC([C]2CC2)C1 + [H] (hydrogen atom); 4.618
C-N: [C]#N + C1CC(C2CC2)C[N]1; 4.713
C-H: N#CN1CCC(C2[CH]C2)C1 + [H] (hydrogen atom); 4.729